A relaxed molecule, calculated positions (Å). Atoms in the order of the SMILES, hydrogens last

C=CC[C@@H]1CC[C@H]([C@H]2CO2)CC1:

Double bond: C1=C2

{"atoms": ["C", "C", "C", "C", "C", "C", "C", "C", "C", "O", "C", "C", "H", "H", "H", "H", "H", "H", "H", "H", "H", "H", "H", "H", "H", "H", "H", "H", "H", "H"],
 "positions": [[0.172, -2.08, 3.714], [0.859, -2.129, 2.573], [0.249, -2.146, 1.208], [0.691, -0.972, 0.332], [0.22, 0.366, 0.896], [0.646, 1.534, 0.011], [0.183, 1.375, -1.44], [-1.303, 1.568, -1.567], [-1.87, 2.866, -1.926], [-1.784, 1.814, -2.894], [0.618, 0.017, -1.995], [0.188, -1.141, -1.099], [0.671, -2.075, 4.673], [-0.91, -2.051, 3.715], [1.943, -2.155, 2.613], [0.528, -3.076, 0.703], [-0.842, -2.143, 1.292], [1.788, -0.961, 0.303], [0.61, 0.504, 1.906], [-0.871, 0.339, 0.991], [1.738, 1.599, 0.018], [0.271, 2.476, 0.42], [0.644, 2.159, -2.048], [-1.94, 0.891, -1.006], [-1.199, 3.698, -2.101], [-2.876, 3.121, -1.621], [0.218, -0.107, -3.002], [1.708, 0.01, -2.079], [-0.904, -1.218, -1.082], [0.556, -2.084, -1.512]]}